Conformers, calculated (isolated molecules, atoms numbered as in the SMILES, hydrogens last, machine-learned potential, ±0.4 kJ/mol)

C#C[C@@]1(NC(C)=O)C[C@@H]2CCC[C@H]2C[C@@H]1C(F)F

| conformer | shape | energy above the lowest (kJ/mol) |
| --- | --- | --- |
| 1 | C2-C3-N4-C5 -60°; C3-N4-C5-C6 171°; C14-C15-C16-F17 -67°; C2 on C3 axial; N4 on C3 equatorial; C10 on C9 equatorial; C12 on C13 equatorial; C16 on C15 axial | 0.00 |
| 2 | C2-C3-N4-C5 165°; C3-N4-C5-C6 175°; C14-C15-C16-F17 39°; C2 on C3 axial; N4 on C3 equatorial; C10 on C9 equatorial; C12 on C13 equatorial; C16 on C15 axial | 4.72 |
| 3 | C2-C3-N4-C5 57°; C3-N4-C5-C6 -173°; C14-C15-C16-F17 155°; C2 on C3 axial; N4 on C3 equatorial; C10 on C9 equatorial; C12 on C13 equatorial; C16 on C15 axial | 5.26 |
| 4 | C2-C3-N4-C5 -56°; C3-N4-C5-C6 173°; C14-C15-C16-F17 152°; C2 on C3 axial; N4 on C3 equatorial; C10 on C9 equatorial; C12 on C13 equatorial; C16 on C15 axial | 8.71 |
| 5 | C2-C3-N4-C5 56°; C3-N4-C5-C6 -169°; C14-C15-C16-F17 -59° | 17.43 |

C#C[C@@]1(NC(C)=O)CCCO[C@@H]1NN

| conformer | shape | energy above the lowest (kJ/mol) |
| --- | --- | --- |
| 1 | C2-C3-N4-C5 62°; C3-N4-C5-C6 -173°; O11-C12-N13-N14 -50°; C12-N13-N14-H28 79°; C2 on C3 equatorial; N4 on C3 axial; N13 on C12 equatorial | 0.00 |
| 2 | C2-C3-N4-C5 61°; C3-N4-C5-C6 176°; O11-C12-N13-N14 52°; C12-N13-N14-H28 -28°; C2 on C3 axial; N4 on C3 equatorial; N13 on C12 axial | 4.80 |
| 3 | C2-C3-N4-C5 61°; C3-N4-C5-C6 176°; O11-C12-N13-N14 51°; C12-N13-N14-H28 89°; C2 on C3 axial; N4 on C3 equatorial; N13 on C12 axial | 5.48 |
| 4 | C2-C3-N4-C5 61°; C3-N4-C5-C6 -172°; O11-C12-N13-N14 69°; C12-N13-N14-H28 -160°; C2 on C3 equatorial; N4 on C3 axial; N13 on C12 equatorial | 6.02 |
| 5 | C2-C3-N4-C5 65°; C3-N4-C5-C6 -169°; O11-C12-N13-N14 146°; C12-N13-N14-H28 -98°; C2 on C3 equatorial; N4 on C3 axial; N13 on C12 equatorial | 15.11 |

C#C[C@@]1(NC(C)=O)CCCO[C@H]1NN

| conformer | shape | energy above the lowest (kJ/mol) |
| --- | --- | --- |
| 1 | C2-C3-N4-C5 63°; C3-N4-C5-C6 -168°; O11-C12-N13-N14 -66°; C12-N13-N14-H28 78°; C2 on C3 axial; N4 on C3 equatorial; N13 on C12 equatorial | 0.00 |
| 2 | C2-C3-N4-C5 64°; C3-N4-C5-C6 -172°; O11-C12-N13-N14 -66°; C12-N13-N14-H28 78°; C2 on C3 axial; N4 on C3 equatorial; N13 on C12 equatorial | 0.18 |
| 3 | C2-C3-N4-C5 -177°; C3-N4-C5-C6 169°; O11-C12-N13-N14 -67°; C12-N13-N14-H28 79°; C2 on C3 axial; N4 on C3 equatorial; N13 on C12 equatorial | 6.19 |
| 4 | C2-C3-N4-C5 -179°; C3-N4-C5-C6 -178°; O11-C12-N13-N14 -73°; C12-N13-N14-H28 80°; C2 on C3 axial; N4 on C3 equatorial; N13 on C12 equatorial | 18.79 |

C#C[C@@]1(NC(C)=O)CN[C@@H]2CCN[C@H]2C1

| conformer | shape | energy above the lowest (kJ/mol) |
| --- | --- | --- |
| 1 | C2-C3-N4-C5 56°; C3-N4-C5-C6 -168°; C2 on C3 equatorial; N4 on C3 axial; C11 on C10 equatorial; N13 on C14 equatorial | 0.00 |
| 2 | C2-C3-N4-C5 141°; C3-N4-C5-C6 178°; C2 on C3 equatorial; N4 on C3 axial; C11 on C10 equatorial; N13 on C14 equatorial; hydrogen bond N9-H···O7 2.00 Å | 1.64 |
| 3 | C2-C3-N4-C5 51°; C3-N4-C5-C6 17°; C2 on C3 equatorial; N4 on C3 axial; C11 on C10 equatorial; N13 on C14 equatorial | 11.00 |
| 4 | C2-C3-N4-C5 -55°; C3-N4-C5-C6 -15°; C2 on C3 equatorial; N4 on C3 axial; C11 on C10 equatorial; N13 on C14 equatorial | 11.79 |
| 5 | C2-C3-N4-C5 -179°; C3-N4-C5-C6 179° | 17.41 |

C#C[C@@]1(NC(C)=O)COC[C@@](NC(C)=O)(C(C)=O)C1

| conformer | shape | energy above the lowest (kJ/mol) |
| --- | --- | --- |
| 1 | C2-C3-N4-C5 -84°; C3-N4-C5-C6 172°; C10-C11-N12-C13 62°; C11-N12-C13-C14 180°; C10-C11-C16-C17 -149°; C2 on C3 equatorial; N4 on C3 axial; N12 on C11 axial; C16 on C11 equatorial; hydrogen bond N12-H···O7 2.00 Å | 0.00 |
| 2 | C2-C3-N4-C5 139°; C3-N4-C5-C6 -173°; C10-C11-N12-C13 178°; C11-N12-C13-C14 172°; C10-C11-C16-C17 -88°; C2 on C3 equatorial; N4 on C3 axial; N12 on C11 axial; C16 on C11 equatorial; hydrogen bond N12-H···O7 2.12 Å | 6.56 |
| 3 | C2-C3-N4-C5 -68°; C3-N4-C5-C6 -174°; C10-C11-N12-C13 73°; C11-N12-C13-C14 168°; C10-C11-C16-C17 20°; C2 on C3 equatorial; N4 on C3 axial; N12 on C11 axial; C16 on C11 equatorial | 8.72 |
| 4 | C2-C3-N4-C5 60°; C3-N4-C5-C6 -172°; C10-C11-N12-C13 73°; C11-N12-C13-C14 171°; C10-C11-C16-C17 1°; C2 on C3 axial; N4 on C3 equatorial; N12 on C11 equatorial; C16 on C11 axial | 16.50 |
| 5 | C2-C3-N4-C5 -61°; C3-N4-C5-C6 170°; C10-C11-N12-C13 -62°; C11-N12-C13-C14 -172°; C10-C11-C16-C17 15°; C2 on C3 axial; N4 on C3 equatorial; N12 on C11 equatorial; C16 on C11 axial | 21.38 |

C#C[C@@]1(NC)C[C@@H]([N+](=O)[O-])[C@@]1(NN)OCCCl

| conformer | shape | energy above the lowest (kJ/mol) |
| --- | --- | --- |
| 1 | C2-C3-N4-C5 61°; C6-C7-N8-O9 -3°; C7-C11-N12-N13 61°; C11-N12-N13-H27 -25°; C7-C11-O14-C15 180°; hydrogen bond N13-H···O10 2.20 Å | 0.00 |
| 2 | C2-C3-N4-C5 58°; C6-C7-N8-O9 -167°; C7-C11-N12-N13 61°; C11-N12-N13-H27 80°; C7-C11-O14-C15 175° | 2.83 |
| 3 | C2-C3-N4-C5 58°; C6-C7-N8-O9 -161°; C7-C11-N12-N13 -162°; C11-N12-N13-H27 -110°; C7-C11-O14-C15 -85° | 3.86 |
| 4 | C2-C3-N4-C5 71°; C6-C7-N8-O9 8°; C7-C11-N12-N13 87°; C11-N12-N13-H27 26°; C7-C11-O14-C15 172° | 9.93 |
| 5 | C2-C3-N4-C5 47°; C6-C7-N8-O9 -13°; C7-C11-N12-N13 179°; C11-N12-N13-H27 -31°; C7-C11-O14-C15 54° | 18.28 |